**Reaction enthalpies from bond strengths, calculated (isolated molecules, 298.15 K, bond dissociation enthalpies in kcal/mol, ±0.6 kcal/mol)**

FC(F)c1ccccc1CSc1ncsn1 + hydrogen chloride, Cl → FC(F)(Cl)c1ccccc1CSc1ncsn1 + hydrogen, [H][H]
Broken: C-H in FC(F)c1ccccc1CSc1ncsn1 95.2, Cl-H in hydrogen chloride, Cl 103.0
Formed: C-Cl in FC(F)(Cl)c1ccccc1CSc1ncsn1 77.5, H-H in hydrogen, [H][H] 104.1
ΔH = 198.2 - 181.6 = 16.6 kcal/mol